# Enthalpies of homolysis, calculated (gas phase, 298.15 K, ±0.5 kcal/mol)

## COCCC(=O)C=CBr

| bond | radicals formed | enthalpy of homolysis (kcal/mol) |
| --- | --- | --- |
| C-Br | [CH]=CC(=O)CCOC + [Br] (bromine atom) | 79.3 |
| C-C | [CH2]OC + [CH2]C(=O)C=CBr | 80.5 |
| C-O | [CH3] (methyl radical) + [O]CCC(=O)C=CBr | 84.2 |
| C-C | [CH2]COC + O=[C]C=CBr | 84.7 |
| C-O | C[O] (methoxy radical) + [CH2]CC(=O)C=CBr | 85.4 |
| C-H | COC[CH]C(=O)C=CBr + [H] (hydrogen atom) | 92.0 |
| C-H | CO[CH]CC(=O)C=CBr + [H] (hydrogen atom) | 94.2 |
| C-C | COCC[C]=O + [CH]=CBr | 94.7 |
| C-H | [CH2]OCCC(=O)C=CBr + [H] (hydrogen atom) | 96.4 |
| C-H | COCCC(=O)C=[C]Br + [H] (hydrogen atom) | 107.7 |
| C-H | COCCC(=O)[C]=CBr + [H] (hydrogen atom) | 109.2 |

## COC1CCC(=O)C(NC(C)=O)C1

| bond | radicals formed | enthalpy of homolysis (kcal/mol) |
| --- | --- | --- |
| C-H | COC1CCC(=O)[C](NC(C)=O)C1 + [H] (hydrogen atom) | 82.6 |
| C-O | [CH3] (methyl radical) + CC(=O)NC1CC([O])CCC1=O | 86.3 |
| C-O | C[O] (methoxy radical) + CC(=O)NC1C[CH]CCC1=O | 88.1 |
| C-C | COC1CCC(=O)C(N[C]=O)C1 + [CH3] (methyl radical) | 89.4 |
| C-N | COC1C[CH]C(=O)CC1 + CC([NH])=O | 91.8 |
| C-H | COC1C[CH]C(=O)C(NC(C)=O)C1 + [H] (hydrogen atom) | 92.8 |
| C-H | CO[C]1CCC(=O)C(NC(C)=O)C1 + [H] (hydrogen atom) | 95.7 |
| C-H | [CH2]OC1CCC(=O)C(NC(C)=O)C1 + [H] (hydrogen atom) | 97.2 |
| C-H | [CH2]C(=O)NC1CC(OC)CCC1=O + [H] (hydrogen atom) | 98.4 |
| C-N | COC1CCC(=O)C([NH])C1 + C[C]=O (acetyl radical) | 99.2 |
| C-H | COC1[CH]C(NC(C)=O)C(=O)CC1 + [H] (hydrogen atom) | 100.5 |
| C-H | COC1[CH]CC(=O)C(NC(C)=O)C1 + [H] (hydrogen atom) | 100.9 |
| N-H | COC1CCC(=O)C([N]C(C)=O)C1 + [H] (hydrogen atom) | 111.3 |